Calculated enthalpies of isomers (isolated molecules, 298.15 K)

**C7H8F2N8O4S2 (±1.4 kJ/mol)**

isomer: enthalpy above the lowest of these (kJ/mol)
CC(=O)c1nnn([C@@](C(F)F)([C@H](O)c2nnsn2)S(N)(=O)=O)n1: 7.0
CC(=O)c1nnn([C@@](C(F)F)([C@@H](O)c2nnsn2)S(N)(=O)=O)n1: 0.0

**C16H22O (±1.1 kJ/mol)**

C=C[C@@H](C[C@H](C=C)C(C)C)Oc1ccccc1: 0.2
C=C[C@H](C[C@H](C=C)C(C)C)Oc1ccccc1: 0.0

**C7H6N2O4 (±2 kJ/mol)**

COC(=O)c1ncccc1[N+](=O)[O-]: 339.6
COC(=O)c1cc([N+](=O)[O-])ccn1: 319.6
CC(=O)Oc1ccnc([N+](=O)[O-])c1: 307.0
CC(=O)Oc1ncccc1[N+](=O)[O-]: 305.4
CC(=O)Oc1cc([N+](=O)[O-])ccn1: 296.2
COC(=O)c1cnc(C(=O)O)cn1: 24.5
COC(=O)c1cnc(C(=O)O)nc1: 14.2
CC(=O)Oc1cnc(C(=O)O)cn1: 0.0

**C21H31NS (±1.4 kJ/mol)**

c1cncc(CC[C@@H]2CC[C@@H]3CCCC[C@@H]4CCSC[C@@]43C2)c1: 29.2
c1cncc(CC[C@@H]2CC[C@@H]3CCCC[C@H]4CCSC[C@@]43C2)c1: 23.8
c1cncc(CC[C@@H]2CC[C@@H]3CCCC[C@H]4CCSC[C@]43C2)c1: 3.2
c1cncc(CC[C@@H]2CC[C@@H]3CCCC[C@@H]4CCSC[C@]43C2)c1: 0.0

**C11H12FN (±2 kJ/mol)**

NCC=C=CCc1ccc(F)cc1: 89.3
Nc1ccc(CC=C=CCF)cc1: 79.9
CC#C[C@@H](N)Cc1ccc(F)cc1: 76.7
CC#CC[C@@H](N)c1ccc(F)cc1: 71.2
Nc1ccc(C=C=CCCF)cc1: 61.2
C=CN[C@@H](C=C)c1ccc(F)cc1: 52.4
Cc1ccc(/N=C/C=C/CF)cc1: 15.0
Nc1ccc(/C=C/C=C/CF)cc1: 0.0

**C8H11F3O3 (±1 kJ/mol)**

C[C@@H](C[C@@H]1CO1)OC(=O)CC(F)(F)F: 0.2
C[C@@H](C[C@H]1CO1)OC(=O)CC(F)(F)F: 0.0

**C6H12NP (±1.5 kJ/mol)**

CP(C)[C@H]1[C@@H]2[C@@H](N)[C@@H]21: 20.4
CC#CC[P@@H]N(C)C: 0.0

**C17H20N4S2 (±1.4 kJ/mol)**

CS[C@@H]1CC[C@]2(NCc3cnccn3)c3cccnc3S[C@@H]2C1: 7.3
CS[C@@H]1CC[C@]2(NCc3cnccn3)c3cccnc3S[C@H]2C1: 2.7
CS[C@@H]1CC[C@@]2(NCc3cnccn3)c3cccnc3S[C@@H]2C1: 2.7
CS[C@@H]1CC[C@@]2(NCc3cnccn3)c3cccnc3S[C@H]2C1: 0.0